## Calculated conformers (isolated molecules, atoms numbered as in the SMILES, hydrogens last, machine-learned potential, ±0.4 kJ/mol)

### C[Si](C)(C)OB(O)[C@H]1C[C@@H](CO)CN1C(=O)NC1(C#N)CC1

conformer: shape, relative energy (kJ/mol)
1: C1-Si2-O5-B6 -61°; Si2-O5-B6-O7 -1°; O5-B6-O7-H32 176°; O5-B6-C8-C9 21°; C9-C10-C11-O12 60°; hydrogen bond O7-H···O16 1.73 Å, 0.00
2: C1-Si2-O5-B6 153°; Si2-O5-B6-O7 -66°; O5-B6-O7-H32 12°; O5-B6-C8-C9 118°; C9-C10-C11-O12 177°, 5.34
3: C1-Si2-O5-B6 -145°; Si2-O5-B6-O7 30°; O5-B6-O7-H32 -8°; O5-B6-C8-C9 -53°; C9-C10-C11-O12 178°, 6.29
4: C1-Si2-O5-B6 -118°; Si2-O5-B6-O7 115°; O5-B6-O7-H32 -3°; O5-B6-C8-C9 -166°; C9-C10-C11-O12 -54°; hydrogen bond O12-H···O7 2.06 Å, 15.85
5: C1-Si2-O5-B6 -178°; Si2-O5-B6-O7 -11°; O5-B6-O7-H32 180°; O5-B6-C8-C9 -87°; C9-C10-C11-O12 54°, 20.87

### NC[P@H]OC(F)(F)F

1: H9-N1-C2-P3 60°; N1-C2-P3-O4 47°; C2-P3-O4-C5 132°; P3-O4-C5-F6 -59°, 0.00
2: H9-N1-C2-P3 -177°; N1-C2-P3-O4 52°; C2-P3-O4-C5 119°; P3-O4-C5-F6 -177°, 0.31
3: H9-N1-C2-P3 -64°; N1-C2-P3-O4 172°; C2-P3-O4-C5 -73°; P3-O4-C5-F6 57°, 4.31
4: H9-N1-C2-P3 63°; N1-C2-P3-O4 -68°; C2-P3-O4-C5 -79°; P3-O4-C5-F6 -62°, 4.54

### C1CNC[C@H]2CCCC[C@H]2NC1

1: C4 on C5 equatorial; N11 on C10 axial, 0.00
2: C4 on C5 equatorial; N11 on C10 axial, 3.90
3: C4 on C5 equatorial; N11 on C10 axial, 5.74
4: C4 on C5 equatorial; N11 on C10 axial, 13.29
5: C4 on C5 equatorial; N11 on C10 axial, 16.79

### FC/C=C(/S)C1CC1

1: F1-C2-C3-C4 105°; C3-C4-S5-H12 155°; C3-C4-C6-C7 -43°, 0.00
2: F1-C2-C3-C4 -124°; C3-C4-S5-H12 154°; C3-C4-C6-C7 -47°, 4.22
3: F1-C2-C3-C4 -123°; C3-C4-S5-H12 -8°; C3-C4-C6-C7 -54°, 4.77

### CN(c1csc2c1CCCCC2)c1ncnn1C(F)F

1: C1-N2-C3-C4 96°; C1-N2-C13-N14 1°; N16-N17-C18-F19 -125°, 0.00
2: C1-N2-C3-C4 -90°; C1-N2-C13-N14 -1°; N16-N17-C18-F19 57°, 0.37
3: C1-N2-C3-C4 -86°; C1-N2-C13-N14 1°; N16-N17-C18-F19 -65°, 1.74
4: C1-N2-C3-C4 -99°; C1-N2-C13-N14 4°; N16-N17-C18-F19 65°, 1.76

### CN[C@H]1CNCSC1

1: C1-N2-C3-C4 170°; N2 on C3 equatorial, 0.00
2: C1-N2-C3-C4 -59°; N2 on C3 equatorial, 8.97
3: C1-N2-C3-C4 168°; N2 on C3 equatorial, 11.10
4: C1-N2-C3-C4 169°, 18.37
5: C1-N2-C3-C4 -56°; N2 on C3 equatorial, 20.01